Computed bond dissociation enthalpy by substituent (isolated molecules, 298.15 K, machine-learned potential, ±0.6 kcal/mol)

substituent	molecule	product	bond dissociation enthalpy (kcal/mol)
methylthio	COP(=O)(OC)Oc1ccc(SC)cc1	COP(=O)(OC)Oc1[c]cc(SC)cc1 + [H]	114.8
formyl	COP(=O)(OC)Oc1ccc(C=O)cc1	COP(=O)(OC)Oc1[c]cc(C=O)cc1 + [H]	115.1
acetoxy	COP(=O)(OC)Oc1ccc(OC(C)=O)cc1	COP(=O)(OC)Oc1[c]cc(OC(C)=O)cc1 + [H]	115.1
methylsulfonyl	COP(=O)(OC)Oc1ccc(S(C)(=O)=O)cc1	COP(=O)(OC)Oc1[c]cc(S(C)(=O)=O)cc1 + [H]	115.2
ethynyl	C#Cc1ccc(OP(=O)(OC)OC)cc1	C#Cc1c[c]c(OP(=O)(OC)OC)cc1 + [H]	115.2
H	dimethoxyphosphoryloxybenzene, COP(=O)(OC)Oc1ccccc1	COP(=O)(OC)Oc1[c]cccc1 + [H]	115.4
fluoro	COP(=O)(OC)Oc1ccc(F)cc1	COP(=O)(OC)Oc1[c]cc(F)cc1 + [H]	115.8